Calculated reaction thermochemistry (gas phase, 298.15 K, from a machine-learned potential, ±3 kJ/mol)

reaction,ΔH (kJ/mol)
COC(=O)CNS(=O)(=O)CC=O + chlorine (ClCl) ⇌ COC(=O)C(Cl)NS(=O)(=O)CC=O + hydrogen chloride (Cl),-105.6
COC(=O)CNS(=O)(=O)CC=O + water (O) ⇌ methanol (CO) + O=CCS(=O)(=O)NCC(=O)O,22.5
COC(=O)CNS(=O)(=O)CC=O + hydrogen cyanide (C#N) ⇌ COC(=O)CNS(=O)(=O)CC(O)C#N,-61.1
COC(=O)CNS(=O)(=O)CC=O + methane (C) ⇌ acetaldehyde (CC=O) + COC(=O)CNS(C)(=O)=O,1.8
COC(=O)CNS(=O)(=O)CCN + chlorine (ClCl) ⇌ COC(=O)CNS(=O)(=O)C(Cl)CN + hydrogen chloride (Cl),-99.2
COC(=O)CNS(=O)(=O)CCN + methane (C) ⇌ ethylamine (CCN) + COC(=O)CNS(C)(=O)=O,28.8
COC(=O)CNS(=O)(=O)CCN + methane (C) ⇌ CNS(=O)(=O)CCN + methyl acetate (COC(C)=O),21.6
COC(=O)CNS(=O)(=O)CCN + chlorine (ClCl) ⇌ COC(=O)CNS(=O)(=O)CC(N)Cl + hydrogen chloride (Cl),-143.5